## Conformers (computed, gas phase, atoms numbered as in the SMILES, hydrogens last, machine-learned potential, ±0.4 kJ/mol)

### O=C(c1cc[nH]n1)c1ccccc1Nc1ccc2csnc2n1

conformer: shape, relative energy (kJ/mol)
1: O1-C2-C3-C4 21°; O1-C2-C8-C9 -160°; C12-C13-N14-C15 -10°; C13-N14-C15-C16 -180°; hydrogen bond N14-H···O1 1.77 Å, 0.00
2: O1-C2-C3-C4 -19°; O1-C2-C8-C9 162°; C12-C13-N14-C15 6°; C13-N14-C15-C16 -178°; hydrogen bond N14-H···O1 1.76 Å, 0.00

### O=C(c1ccc([C@@H](O)c2ccccn2)cc1)c1nccs1

1: O1-C2-C3-C4 -166°; C5-C6-C7-O8 139°; C6-C7-O8-H25 129°; C6-C7-C9-C10 54°; O1-C2-C17-N18 -171°; hydrogen bond O8-H···N14 1.92 Å, 0.00
2: O1-C2-C3-C4 -8°; C5-C6-C7-O8 -45°; C6-C7-O8-H25 127°; C6-C7-C9-C10 56°; O1-C2-C17-N18 177°; hydrogen bond O8-H···N14 1.93 Å, 0.07
3: O1-C2-C3-C4 -10°; C5-C6-C7-O8 137°; C6-C7-O8-H25 132°; C6-C7-C9-C10 51°; O1-C2-C17-N18 173°; hydrogen bond O8-H···N14 1.92 Å, 0.24
4: O1-C2-C3-C4 15°; C5-C6-C7-O8 139°; C6-C7-O8-H25 127°; C6-C7-C9-C10 56°; O1-C2-C17-N18 -172°; hydrogen bond O8-H···N14 1.92 Å, 0.32